# Deprotonation enthalpy by substituent, calculated (isolated molecules, 298.15 K, ±0.5 kcal/mol)

| substituent | molecule | product | deprotonation enthalpy (kcal/mol) |
| --- | --- | --- | --- |
| nitro | O=C1CCCC1[N+](=O)[O-] | O=C1[CH-]CCC1[N+](=O)[O-] | 349.0 |
| methylsulfonyl | CS(=O)(=O)C1CCCC1=O | CS(=O)(=O)C1CC[CH-]C1=O | 349.8 |
| carbamoyl | NC(=O)C1CCCC1=O | NC(=O)C1CC[CH-]C1=O | 352.0 |
| 4-cyanophenyl | N#Cc1ccc(C2CCCC2=O)cc1 | N#Cc1ccc(C2CC[CH-]C2=O)cc1 | 353.2 |
| acetyl | CC(=O)C1CCCC1=O | CC(=O)C1CC[CH-]C1=O | 357.5 |
| acetoxy | CC(=O)OC1CCCC1=O | CC(=O)OC1CC[CH-]C1=O | 357.6 |
| 4-fluorophenyl | O=C1CCCC1c1ccc(F)cc1 | O=C1[CH-]CCC1c1ccc(F)cc1 | 358.8 |
| phenyl | O=C1CCCC1c1ccccc1 | O=C1[CH-]CCC1c1ccccc1 | 361.2 |
| dimethylamino | CN(C)C1CCCC1=O | CN(C)C1CC[CH-]C1=O | 362.5 |
| 4-aminophenyl | Nc1ccc(C2CCCC2=O)cc1 | Nc1ccc(C2CC[CH-]C2=O)cc1 | 362.9 |
| tert-butyl | CC(C)(C)C1CCCC1=O | CC(C)(C)C1CC[CH-]C1=O | 363.9 |
| ethyl | CCC1CCCC1=O | CCC1CC[CH-]C1=O | 366.1 |